Effects of one substituent (calculated, gas phase, 298.15 K, machine-learned potential, ±0.5 kcal/mol)

**Bond dissociation enthalpy**

substituent: molecule | product | bond dissociation enthalpy (kcal/mol)
cyano: N#CCOC(=O)C(N)C=O | N#C[CH]OC(=O)C(N)C=O + [H] | 91.1
formyl: NC(C=O)C(=O)OCC=O | NC(C=O)C(=O)O[CH]C=O + [H] | 91.4
methylthio: CSCOC(=O)C(N)C=O | CS[CH]OC(=O)C(N)C=O + [H] | 94.5
cyclopropyl: NC(C=O)C(=O)OCC1CC1 | NC(C=O)C(=O)O[CH]C1CC1 + [H] | 97.1
chloro: NC(C=O)C(=O)OCCl | NC(C=O)C(=O)O[CH]Cl + [H] | 98.2
dimethylamino: CN(C)COC(=O)C(N)C=O | CN(C)[CH]OC(=O)C(N)C=O + [H] | 98.3
methyl: CCOC(=O)C(N)C=O | C[CH]OC(=O)C(N)C=O + [H] | 98.4
hydroxy: NC(C=O)C(=O)OCO | NC(C=O)C(=O)O[CH]O + [H] | 98.6
ethyl: CCCOC(=O)C(N)C=O | CC[CH]OC(=O)C(N)C=O + [H] | 98.8
mercapto: NC(C=O)C(=O)OCS | NC(C=O)C(=O)O[CH]S + [H] | 98.9
isopropyl: CC(C)COC(=O)C(N)C=O | CC(C)[CH]OC(=O)C(N)C=O + [H] | 99.0
acetamido: CC(=O)NCOC(=O)C(N)C=O | CC(=O)N[CH]OC(=O)C(N)C=O + [H] | 99.2
aminomethyl: NCCOC(=O)C(N)C=O | NC[CH]OC(=O)C(N)C=O + [H] | 99.6
H: COC(=O)C(N)C=O | [CH2]OC(=O)C(N)C=O + [H] | 100.1
nitro: NC(C=O)C(=O)OC[N+](=O)[O-] | NC(C=O)C(=O)O[CH][N+](=O)[O-] + [H] | 100.4
trifluoromethyl: NC(C=O)C(=O)OCC(F)(F)F | NC(C=O)C(=O)O[CH]C(F)(F)F + [H] | 100.6
hydroxymethyl: NC(C=O)C(=O)OCCO | NC(C=O)C(=O)O[CH]CO + [H] | 101.0
benzyl: NC(C=O)C(=O)OCCc1ccccc1 | NC(C=O)C(=O)O[CH]Cc1ccccc1 + [H] | 101.2
acetoxy: CC(=O)OCOC(=O)C(N)C=O | CC(=O)O[CH]OC(=O)C(N)C=O + [H] | 101.3
methylsulfonyl: CS(=O)(=O)COC(=O)C(N)C=O | CS(=O)(=O)[CH]OC(=O)C(N)C=O + [H] | 101.4

hydroxy: Oc1cccnc1S | Oc1c[c]cnc1S + [H] | 113.4
amino: Nc1cccnc1S | Nc1c[c]cnc1S + [H] | 113.6
aminomethyl: NCc1cccnc1S | NCc1c[c]cnc1S + [H] | 113.7
cyclopropyl: Sc1ncccc1C1CC1 | Sc1nc[c]cc1C1CC1 + [H] | 113.8
methylthio: CSc1cccnc1S | CSc1c[c]cnc1S + [H] | 113.8
ethyl: CCc1cccnc1S | CCc1c[c]cnc1S + [H] | 113.8
hydroxymethyl: OCc1cccnc1S | OCc1c[c]cnc1S + [H] | 113.9
vinyl: C=Cc1cccnc1S | C=Cc1c[c]cnc1S + [H] | 113.9
mercapto: Sc1cccnc1S | Sc1c[c]cnc1S + [H] | 114.0
acetoxy: CC(=O)Oc1cccnc1S | CC(=O)Oc1c[c]cnc1S + [H] | 114.0
chloro: Sc1ncccc1Cl | Sc1nc[c]cc1Cl + [H] | 114.1
H: 2-mercaptopyridine, Sc1ccccn1 | Sc1cc[c]cn1 + [H] | 114.1
acetyl: CC(=O)c1cccnc1S | CC(=O)c1c[c]cnc1S + [H] | 114.2
ethynyl: C#Cc1cccnc1S | C#Cc1c[c]cnc1S + [H] | 114.2
methoxycarbonyl: COC(=O)c1cccnc1S | COC(=O)c1c[c]cnc1S + [H] | 114.3
carboxy: O=C(O)c1cccnc1S | O=C(O)c1c[c]cnc1S + [H] | 114.5
formyl: O=Cc1cccnc1S | O=Cc1c[c]cnc1S + [H] | 114.5
trifluoromethyl: FC(F)(F)c1cccnc1S | FC(F)(F)c1c[c]cnc1S + [H] | 114.8
cyano: N#Cc1cccnc1S | N#Cc1c[c]cnc1S + [H] | 114.8
nitro: O=[N+]([O-])c1cccnc1S | O=[N+]([O-])c1c[c]cnc1S + [H] | 114.9

**Deprotonation enthalpy**

substituent: molecule | product | deprotonation enthalpy (kcal/mol)
4-pyridyl: C=CC(F)OC(=O)Cc1ccncc1 | C=CC(F)OC(=O)[CH-]c1ccncc1 | 336.0
difluoromethyl: C=CC(F)OC(=O)CC(F)F | C=CC(F)OC(=O)[CH-]C(F)F | 344.7
propynyl: C=CC(F)OC(=O)CC#CC | C=CC(F)OC(=O)[CH-]C#CC | 347.6
aminomethyl: C=CC(F)OC(=O)CCN | C=CC(F)OC(=O)[CH-]CN | 357.7
fluoro: C=CC(F)OC(=O)CF | C=CC(F)OC(=O)[CH-]F | 359.3
H: C=CC(F)OC(C)=O | C=CC(F)OC([CH2-])=O | 362.2